Electron affinities of radicals, calculated (isolated molecules, 298.15 K, machine-learned potential, ±0.4 kcal/mol)

| radical | anion | electron affinity (kcal/mol) |
| --- | --- | --- |
| [NH]c1nc(Cl)c[nH]1 | [NH-]c1nc(Cl)c[nH]1 | 41.9 |
| NC1=NC(Cl)=C[N]1 | Nc1nc(Cl)c[n-]1 | 50.6 |
| O=C[N]C(=S)NCF | O=C[N-]C(=S)NCF | 74.9 |
| O=CNC(=S)[N]CF | O=CNC(=S)[N-]CF | 84.0 |